# Castle cut from silicon, H100Si75, heated, 1.5 ps at each temperature, calculated

temperature (K): 300, 700, 1100, 1600, 2200
bonds left from before heating: 100%, 100%, 100%, 100%, 100%
pieces: 1, 1, 1, 1, 1
outcome: holds its shape, holds its shape, holds its shape, holds its shape, holds its shape